Bond dissociation enthalpy by substituent (computed, isolated molecules, 298.15 K, ±0.02 eV):

| substituent | molecule | product | bond dissociation enthalpy (eV) |
| --- | --- | --- | --- |
| cyclopropyl | O=C(O)CC#CCC1CC1 | O=C(O)[CH]C#CCC1CC1 + [H] | 3.655 |
| methylthio | CSCC#CCC(=O)O | CSCC#C[CH]C(=O)O + [H] | 3.669 |
| methylsulfonyl | CS(=O)(=O)CC#CCC(=O)O | CS(=O)(=O)CC#C[CH]C(=O)O + [H] | 3.718 |
| carbamoyl | NC(=O)CC#CCC(=O)O | NC(=O)CC#C[CH]C(=O)O + [H] | 3.687 |
| acetyl | CC(=O)CC#CCC(=O)O | CC(=O)CC#C[CH]C(=O)O + [H] | 3.685 |
| phenyl | O=C(O)CC#CCc1ccccc1 | O=C(O)[CH]C#CCc1ccccc1 + [H] | 3.601 |
| amino | NCC#CCC(=O)O | NCC#C[CH]C(=O)O + [H] | 3.666 |
| vinyl | C=CCC#CCC(=O)O | C=CCC#C[CH]C(=O)O + [H] | 3.666 |
| hydroxymethyl | O=C(O)CC#CCCO | O=C(O)[CH]C#CCCO + [H] | 3.673 |
| carboxy | O=C(O)CC#CCC(=O)O | O=C(O)[CH]C#CCC(=O)O + [H] | 3.726 |
| formyl | O=CCC#CCC(=O)O | O=CCC#C[CH]C(=O)O + [H] | 3.712 |
| isopropyl | CC(C)CC#CCC(=O)O | CC(C)CC#C[CH]C(=O)O + [H] | 3.647 |